Computed conformers (isolated molecules, atoms numbered as in the SMILES, hydrogens last, machine-learned potential, ±0.1 kcal/mol):

CC[C@@H]1C[C@]2([C@@H](N)O)CCC[C@@]12C#Cc1cnncn1:

conformer	shape	ΔE (kcal/mol)
1	C1-C2-C3-C4 -70°; C4-C5-C6-N7 -71°; C5-C6-N7-H30 42°; C5-C6-O8-H32 -159°	0.00
2	C1-C2-C3-C4 168°; C4-C5-C6-N7 -73°; C5-C6-N7-H30 70°; C5-C6-O8-H32 -178°	0.01
3	C1-C2-C3-C4 168°; C4-C5-C6-N7 -73°; C5-C6-N7-H30 -169°; C5-C6-O8-H32 -178°	0.18
4	C1-C2-C3-C4 -72°; C4-C5-C6-N7 -66°; C5-C6-N7-H30 -153°; C5-C6-O8-H32 -90°	0.58
5	C1-C2-C3-C4 167°; C4-C5-C6-N7 163°; C5-C6-N7-H30 65°; C5-C6-O8-H32 49°	0.97

CC[C@@H]1C[C@@]2(C)O[C@@]23[C@@H]1CC[C@@H](/C=C\C(C)(C)C)[C@@H]3O:

conformer	shape	ΔE (kcal/mol)
1	C1-C2-C3-C4 -173°; C11-C12-C13-C14 -111°; C13-C14-C15-C16 58°; C12-C19-O20-H50 -174°; O7 on C8 equatorial; C5 on C8 axial; C3 on C9 equatorial; C13 on C12 axial; O20 on C19 axial	0.00
2	C1-C2-C3-C4 -63°; C11-C12-C13-C14 -134°; C13-C14-C15-C16 68°; C12-C19-O20-H50 -174°; O7 on C8 equatorial; C5 on C8 axial; C3 on C9 equatorial; C13 on C12 axial; O20 on C19 axial	0.02
3	C1-C2-C3-C4 -174°; C11-C12-C13-C14 -153°; C13-C14-C15-C16 11°; C12-C19-O20-H50 68°; O7 on C8 equatorial; C5 on C8 axial; C3 on C9 equatorial; C13 on C12 axial; O20 on C19 axial	3.17
4	C1-C2-C3-C4 -174°; C11-C12-C13-C14 -113°; C13-C14-C15-C16 59°; C12-C19-O20-H50 -146°; hydrogen bond O20-H···O7 2.05 Å	4.74
5	C1-C2-C3-C4 -174°; C11-C12-C13-C14 -115°; C13-C14-C15-C16 122°; C12-C19-O20-H50 -132°; hydrogen bond O20-H···O7 2.01 Å	5.28